Geometry and vibrations (calculated, gas phase, Å, at the energy minimum):

CC(=O)[C@H]1CCCC[C@@H]1NN, C8H16N2O

Harmonic vibrations (cm^-1): 56, 92, 103, 120, 154, 169, 235, 264, 308, 330, 354, 387, 444, 454, 500, 550, 592, 618, 800, 832, 848, 871, 892, 917, 944, 968, 976, 1002, 1031, 1065, 1081, 1098, 1124, 1150, 1164, 1188, 1208, 1243, 1263, 1280, 1300, 1317, 1342, 1351, 1369, 1380, 1390, 1392, 1404, 1416, 1473, 1484, 1492, 1492, 1499, 1509, 1540, 1678, 1764, 2942, 3021, 3022, 3025, 3028, 3031, 3043, 3077, 3080, 3082, 3086, 3115, 3164, 3420, 3532, 3573
Zero-point energy: 152.3 kcal/mol
Entropy at 298.15 K (vibrations below 60 cm^-1 counted as 60): 440.9 J/(mol K)
Rotational constants (GHz): 1.218, 1.027, 0.625

27
C8H16N2O
H 1.61 -0.24 1.91
H 3.80 0.26 -1.60
H 0.52 1.35 -0.26
H 3.11 1.61 -0.66
H -2.26 0.05 -2.43
C -0.11 -0.36 0.86
H -3.38 0.10 -0.19
H 0.21 0.34 -2.52
C 0.54 0.26 -0.38
H -0.21 -1.19 -1.78
C -1.71 0.34 -1.53
H -0.54 -0.09 3.62
H 2.38 1.17 -2.20
N 0.65 0.04 2.04
C 1.98 -0.18 -0.57
C -1.56 0.09 0.97
H -2.03 -0.36 1.84
H -1.56 1.18 1.12
N 0.24 -0.60 3.24
O 2.38 -1.25 -0.15
C 2.88 0.77 -1.32
C -0.25 -0.11 -1.64
H -0.08 -1.55 3.05
H -2.41 -1.34 -0.39
C -2.36 -0.25 -0.29
H -0.09 -1.46 0.74
H -1.74 1.43 -1.47

CS(=O)(=O)c1cc(OCOc2nnc(OC(F)(F)F)o2)c[nH]1, C9H8F3N3O6S

Harmonic vibrations (cm^-1): 12, 17, 20, 32, 50, 69, 82, 86, 101, 133, 166, 210, 220, 241, 271, 294, 315, 331, 350, 372, 375, 420, 446, 457, 503, 539, 556, 557, 570, 626, 634, 648, 663, 678, 686, 715, 726, 747, 767, 786, 812, 823, 927, 956, 965, 979, 984, 988, 996, 1058, 1092, 1108, 1126, 1156, 1178, 1203, 1230, 1264, 1278, 1306, 1326, 1334, 1355, 1360, 1383, 1426, 1438, 1459, 1461, 1472, 1484, 1498, 1519, 1618, 1630, 1717, 3060, 3094, 3165, 3177, 3179, 3270, 3286, 3649
Zero-point energy: 123.3 kcal/mol
Entropy at 298.15 K (vibrations below 60 cm^-1 counted as 60): 616.2 J/(mol K)
Rotational constants (GHz): 0.555, 0.088, 0.082

30
C9H8F3N3O6S
H -1.10 3.14 1.87
H -2.06 -1.17 -1.78
N 1.79 -3.77 0.35
H -1.43 4.90 1.86
C -1.00 4.07 1.31
C -1.17 2.62 -1.05
O -0.90 -1.69 -0.24
C 0.12 -2.44 0.12
H 0.91 1.72 -3.37
O -0.13 -0.60 -2.15
C -1.27 1.25 -0.90
H -0.84 -2.46 -2.15
C -0.40 0.71 -1.87
H -0.10 3.84 -2.36
S -1.93 3.92 -0.18
O -3.25 3.53 0.17
N -0.27 2.90 -2.03
C 1.40 -3.32 1.49
F 2.71 -5.59 2.40
O 1.86 -3.55 2.72
F 4.01 -3.89 2.23
C -1.04 -1.51 -1.66
H 0.04 4.27 1.06
O -1.68 5.10 -0.97
F 3.20 -4.44 4.15
C 0.20 1.74 -2.56
H -1.88 0.74 -0.19
N 0.91 -3.16 -0.58
O 0.35 -2.48 1.46
C 2.95 -4.38 2.86

C=C[C@H]1CCC[C@@H](OC(C)=O)O1, C9H14O3

Harmonic vibrations (cm^-1): 50, 59, 82, 90, 110, 155, 206, 226, 293, 310, 367, 388, 448, 470, 523, 557, 588, 616, 666, 677, 849, 874, 896, 933, 945, 948, 958, 1011, 1018, 1034, 1042, 1071, 1073, 1116, 1145, 1164, 1177, 1213, 1226, 1269, 1288, 1313, 1332, 1344, 1370, 1379, 1390, 1405, 1421, 1430, 1455, 1480, 1481, 1487, 1489, 1504, 1698, 1817, 2953, 3028, 3030, 3041, 3054, 3067, 3090, 3096, 3110, 3142, 3154, 3167, 3183, 3257
Zero-point energy: 139.1 kcal/mol
Entropy at 298.15 K (vibrations below 60 cm^-1 counted as 60): 459.3 J/(mol K)
Rotational constants (GHz): 1.387, 0.644, 0.491

26
C9H14O3
C 1.86 0.17 -3.58
C 0.88 0.62 -2.54
H 2.03 -0.90 -3.47
C -1.29 -0.24 0.93
C -0.61 -0.03 2.28
O -0.32 -0.44 -0.08
C 0.38 1.13 2.20
H 0.94 1.22 3.13
H -2.82 -3.29 0.25
C -2.22 -1.41 0.95
H -1.36 0.15 3.05
H 1.96 0.05 1.18
C -2.12 -2.47 0.16
H 1.97 1.80 0.87
H -1.34 -2.54 -0.58
H -0.09 -0.96 2.54
H -1.87 0.67 0.69
H 1.47 0.39 -4.57
C 1.33 0.93 1.02
O 1.38 0.40 -1.30
H -3.01 -1.35 1.69
H 2.81 0.67 -3.43
C 0.51 0.69 -0.23
H -0.17 2.06 2.07
H -0.10 1.56 -0.48
O -0.19 1.12 -2.75

C=C(C#CC)CO/C=C\CC#N, C10H11NO

Harmonic vibrations (cm^-1): 22, 40, 51, 76, 90, 104, 152, 183, 192, 259, 319, 329, 357, 362, 391, 446, 531, 577, 614, 656, 693, 741, 772, 920, 928, 935, 944, 951, 978, 1040, 1056, 1060, 1084, 1094, 1142, 1230, 1271, 1305, 1325, 1337, 1385, 1420, 1430, 1452, 1470, 1489, 1494, 1497, 1667, 1725, 2295, 2297, 3032, 3048, 3060, 3119, 3121, 3125, 3128, 3152, 3154, 3213, 3253
Zero-point energy: 115.2 kcal/mol
Entropy at 298.15 K (vibrations below 60 cm^-1 counted as 60): 485.7 J/(mol K)
Rotational constants (GHz): 1.072, 0.765, 0.516

23
C10H11NO
H -0.06 -2.06 2.41
C 1.60 1.24 -0.24
C 2.00 -2.12 0.87
N -1.00 1.59 -2.99
H -1.77 1.24 0.03
C -1.54 1.21 -2.04
C 0.10 -1.05 2.04
H 2.83 2.67 -1.16
C 1.47 0.19 0.36
H 1.26 2.42 -1.94
H -3.27 1.06 -0.89
C -2.11 -0.75 -0.66
H 1.79 -3.04 1.40
C 1.77 2.48 -0.98
H -1.44 -2.38 0.51
H 2.84 -2.10 0.19
O -1.10 -0.55 1.45
H -2.50 -1.39 -1.44
C -1.55 -1.30 0.40
H 1.37 3.32 -0.43
C 1.25 -1.03 1.06
C -2.22 0.74 -0.83
H 0.29 -0.38 2.88

N/C=C/c1ccc(F)cc1, C8H8FN

Harmonic vibrations (cm^-1): 52, 115, 135, 215, 333, 354, 374, 397, 422, 444, 521, 567, 625, 646, 722, 795, 816, 825, 856, 872, 952, 963, 971, 1032, 1081, 1112, 1178, 1198, 1259, 1270, 1311, 1327, 1340, 1383, 1446, 1552, 1634, 1656, 1658, 1722, 3144, 3179, 3181, 3192, 3215, 3216, 3566, 3674
Zero-point energy: 89.3 kcal/mol
Entropy at 298.15 K (vibrations below 60 cm^-1 counted as 60): 388.9 J/(mol K)
Rotational constants (GHz): 4.920, 0.604, 0.540

18
C8H8FN
H -1.35 -1.34 -0.31
C 1.34 0.77 -2.11
H -1.22 -1.35 -2.78
H -0.14 0.24 4.01
N -0.90 -0.24 3.55
H -1.79 -0.01 3.95
C 0.21 0.12 1.42
H 1.11 0.47 1.93
F 0.51 -0.02 -4.16
H -1.78 -0.51 1.68
H 2.10 1.33 -2.63
C 0.44 0.00 -2.82
C -0.86 -0.20 2.16
H 1.95 1.38 -0.15
C 0.27 0.05 -0.04
C -0.54 -0.75 -2.19
C -0.61 -0.73 -0.80
C 1.25 0.78 -0.72